# Computed proton affinities (isolated molecules, 298.15 K, from a machine-learned potential, ±0.6 kcal/mol)

## CC(C)(C)c1cccc(OCC2CC2)c1

ion formed: atom; proton affinity (kcal/mol)
CC(C)(C)c1cccc([OH+]CC2CC2)c1: O; 199.0

## Cc1ccc(-c2cccc(C=CO)c2)cc1

Cc1ccc(-c2cccc(C=C[OH2+])c2)cc1: O; 185.3

## NC(=O)CNC(=O)NCC(=O)O

NC(=O)CNC(=[OH+])NCC(=O)O: O; 224.0

## C1CCC2CCNCC2CC1

C1CCC2CC[NH2+]CC2CC1: N; 230.5

## CC(=O)CNS(=O)(=O)c1cccc(S)c1

CC(=[OH+])CNS(=O)(=O)c1cccc(S)c1: O; 205.6
CC(=O)CNS(=O)(=[OH+])c1cccc(S)c1: O; 205.5
CC(=O)CNS(=O)(=O)c1cccc([SH2+])c1: S; 186.7

## C#Cc1nc(CC)cs1

C#Cc1[nH+]c(CC)cs1: N; 221.0